Computed geometry (isolated molecules, Å, at the energy minimum):

21
C7H12N2
H 0.8369 -0.3864 -1.8607
C 0.3083 0.0423 -1.0081
H 0.1168 1.9306 -2.0188
H -0.2580 -2.0408 -0.6912
H -1.6110 -0.9171 -0.5206
H 1.8519 -1.4580 0.8784
C -0.5179 -2.1600 1.9123
C -0.2172 -0.9448 1.1607
C 1.3364 0.4836 0.0604
H 1.6253 -0.2304 2.1254
H 2.3371 0.5971 -0.3521
H -0.8219 2.4275 0.0874
C -0.5480 -1.0526 -0.3341
C -0.5365 1.1974 -1.5325
N -0.7389 -3.1356 2.4932
H -0.7924 -0.1224 1.5893
H 1.0525 1.4492 0.4834
N -1.3595 1.7765 -0.4680
C 1.2707 -0.5774 1.1572
H -1.2120 0.8145 -2.2983
H -2.1227 2.3068 -0.8631

Structure: N#C[C@H]1CC[C@H](CN)C1